**Electron affinities of radicals, calculated (isolated molecules, 298.15 K, machine-learned potential, ±0.5 kcal/mol)**

{"radical": "C1CC2CCOCC23C[N]CC3C1", "anion": "C1CC2CCOCC23C[N-]CC3C1", "electron_affinity_kcal_per_mol": 17.1}
{"radical": "CCCC(=O)N(C)[CH]C(=O)O", "anion": "CCCC(=O)N(C)[CH-]C(=O)O", "electron_affinity_kcal_per_mol": 39.5}